# Acidities, computed (gas phase, 298.15 K, from a machine-learned potential, ±2 kJ/mol)

## CC=CC(=O)CC1CC1

ion formed: atom; deprotonation enthalpy (kJ/mol)
CC=CC(=O)[CH-]C1CC1: C; 1511

## CC=CC(=O)CC=O

CC=CC(=O)[CH-]C=O: C; 1408